Computed proton affinities (isolated molecules, 298.15 K, from a machine-learned potential, ±2 kJ/mol)

**c1ncc2[nH]ccc2n1**

ion formed	atom	proton affinity (kJ/mol)
c1cc2nc[nH+]cc2[nH]1	N	944.2
c1cc2[nH+]cncc2[nH]1	N	941.8

**CCN1CCN(N(C)C)CC1**

ion formed	atom	proton affinity (kJ/mol)
CC[NH+]1CCN(N(C)C)CC1	N	975.6
CCN1CC[NH+](N(C)C)CC1	N	964.2
CCN1CCN([NH+](C)C)CC1	N	959.8

**CSc1ccc(C)cc1C#N**

ion formed	atom	proton affinity (kJ/mol)
CSc1ccc(C)cc1C#[NH+]	N	840.4
C[SH+]c1ccc(C)cc1C#N	S	832.5